Calculated conformers (isolated molecules, atoms numbered as in the SMILES, hydrogens last, machine-learned potential, ±0.4 kJ/mol):

C/C=C/c1ccc(/C=C/[C@H]2C[C@H](SC)N2)cc1NCc1nnno1:

{"conformer": "1", "shape": "C2-C3-C4-C5 -38°; C6-C7-C8-C9 168°; C8-C9-C10-C11 123°; C11-C12-S13-C14 -174°; C16-C17-N18-C19 12°", "delta_e_kj_per_mol": 0.0}
{"conformer": "2", "shape": "C2-C3-C4-C5 39°; C6-C7-C8-C9 168°; C8-C9-C10-C11 135°; C11-C12-S13-C14 -53°; C16-C17-N18-C19 -15°", "delta_e_kj_per_mol": 0.5}
{"conformer": "3", "shape": "C2-C3-C4-C5 -43°; C6-C7-C8-C9 -4°; C8-C9-C10-C11 -104°; C11-C12-S13-C14 -174°; C16-C17-N18-C19 -44°", "delta_e_kj_per_mol": 5.2}
{"conformer": "4", "shape": "C2-C3-C4-C5 124°; C6-C7-C8-C9 -6°; C8-C9-C10-C11 123°; C11-C12-S13-C14 -174°; C16-C17-N18-C19 -28°", "delta_e_kj_per_mol": 5.9}
{"conformer": "5", "shape": "C2-C3-C4-C5 -37°; C6-C7-C8-C9 -17°; C8-C9-C10-C11 7°; C11-C12-S13-C14 -54°; C16-C17-N18-C19 13°", "delta_e_kj_per_mol": 7.8}

C/C=C/c1ccc(/C=C/[C@H]2C[C@@H](SC)N2)cc1NCc1nnno1:

{"conformer": "1", "shape": "C2-C3-C4-C5 -145°; C6-C7-C8-C9 11°; C8-C9-C10-C11 125°; C11-C12-S13-C14 53°; C16-C17-N18-C19 -23°", "delta_e_kj_per_mol": 0.0}
{"conformer": "2", "shape": "C2-C3-C4-C5 39°; C6-C7-C8-C9 175°; C8-C9-C10-C11 -97°; C11-C12-S13-C14 172°; C16-C17-N18-C19 -13°", "delta_e_kj_per_mol": 7.5}
{"conformer": "3", "shape": "C2-C3-C4-C5 -39°; C6-C7-C8-C9 3°; C8-C9-C10-C11 126°; C11-C12-S13-C14 -86°; C16-C17-N18-C19 14°", "delta_e_kj_per_mol": 7.8}
{"conformer": "4", "shape": "C2-C3-C4-C5 -37°; C6-C7-C8-C9 180°; C8-C9-C10-C11 -102°; C11-C12-S13-C14 -84°; C16-C17-N18-C19 12°", "delta_e_kj_per_mol": 9.9}
{"conformer": "5", "shape": "C2-C3-C4-C5 31°; C6-C7-C8-C9 -4°; C8-C9-C10-C11 124°; C11-C12-S13-C14 175°; C16-C17-N18-C19 -111°", "delta_e_kj_per_mol": 15.5}

C/C=C/c1ccc(/C=C\[C@H]2C[C@H](SC)N2)cc1NCc1nnno1:

{"conformer": "1", "shape": "C2-C3-C4-C5 -38°; C6-C7-C8-C9 148°; C8-C9-C10-C11 106°; C11-C12-S13-C14 -171°; C16-C17-N18-C19 17°", "delta_e_kj_per_mol": 0.0}
{"conformer": "2", "shape": "C2-C3-C4-C5 -36°; C6-C7-C8-C9 -155°; C8-C9-C10-C11 169°; C11-C12-S13-C14 76°; C16-C17-N18-C19 11°", "delta_e_kj_per_mol": 7.5}
{"conformer": "3", "shape": "C2-C3-C4-C5 39°; C6-C7-C8-C9 -36°; C8-C9-C10-C11 109°; C11-C12-S13-C14 80°; C16-C17-N18-C19 -13°", "delta_e_kj_per_mol": 9.1}
{"conformer": "4", "shape": "C2-C3-C4-C5 -41°; C6-C7-C8-C9 -128°; C8-C9-C10-C11 -126°; C11-C12-S13-C14 -172°; C16-C17-N18-C19 -52°", "delta_e_kj_per_mol": 15.1}
{"conformer": "5", "shape": "C2-C3-C4-C5 41°; C6-C7-C8-C9 -35°; C8-C9-C10-C11 115°; C11-C12-S13-C14 -173°; C16-C17-N18-C19 -13°", "delta_e_kj_per_mol": 15.4}